Effects of one substituent, calculated (isolated molecules, 298.15 K, from a machine-learned potential, ±2 kJ/mol):

**Bond dissociation enthalpy**

substituent    molecule                  product                           bond dissociation enthalpy (kJ/mol)
methylthio     CSCC(=O)Nc1cccc(N)c1      CSCC(=O)Nc1[c]ccc(N)c1 + [H]      478
acetyl         CC(=O)CC(=O)Nc1cccc(N)c1  CC(=O)CC(=O)Nc1[c]ccc(N)c1 + [H]  479
isopropyl      CC(C)CC(=O)Nc1cccc(N)c1   CC(C)CC(=O)Nc1[c]ccc(N)c1 + [H]   477
amino          NCC(=O)Nc1cccc(N)c1       NCC(=O)Nc1[c]ccc(N)c1 + [H]       478
chloro         Nc1cccc(NC(=O)CCl)c1      Nc1cc[c]c(NC(=O)CCl)c1 + [H]      479
hydroxymethyl  Nc1cccc(NC(=O)CCO)c1      Nc1cc[c]c(NC(=O)CCO)c1 + [H]      478
bromo          Nc1cccc(NC(=O)CBr)c1      Nc1cc[c]c(NC(=O)CBr)c1 + [H]      479
fluoro         Nc1cccc(NC(=O)CF)c1       Nc1cc[c]c(NC(=O)CF)c1 + [H]       479

**Proton affinity**

substituent      molecule                  product                       proton affinity (kJ/mol)
fluoro           COC(=O)c1cccc(F)n1        COC(=O)c1cccc(F)[nH+]1        900
acetyl           COC(=O)c1cccc(C(C)=O)n1   COC(=O)c1cccc(C(C)=O)[nH+]1   935
methoxy          COC(=O)c1cccc(OC)n1       COC(=O)c1cccc(OC)[nH+]1       944
mercapto         COC(=O)c1cccc(S)n1        COC(=O)c1cccc(S)[nH+]1        935
ethyl            CCc1cccc(C(=O)OC)n1       CCc1cccc(C(=O)OC)[nH+]1       964
methoxycarbonyl  COC(=O)c1cccc(C(=O)OC)n1  COC(=O)c1cccc(C(=O)OC)[nH+]1  951
cyclopropyl      COC(=O)c1cccc(C2CC2)n1    COC(=O)c1cccc(C2CC2)[nH+]1    963
dimethylamino    COC(=O)c1cccc(N(C)C)n1    COC(=O)c1cccc(N(C)C)[nH+]1    990